**Vibrations of C1C[C@@H]2c3n[nH]nc3C[C@@H]2CO1, C8H11N3O (computed, gas phase, harmonic)**

Vibrational wavenumbers, cm⁻¹: 96, 130, 175, 262, 281, 328, 399, 414, 472, 476, 507, 560, 665, 700, 736, 740, 780, 832, 868, 901, 919, 967, 989, 1027, 1046, 1064, 1109, 1120, 1152, 1157, 1177, 1185, 1207, 1232, 1258, 1267, 1273, 1319, 1335, 1348, 1375, 1387, 1393, 1423, 1435, 1453, 1483, 1497, 1500, 1511, 1531, 1589, 2979, 2982, 3038, 3041, 3050, 3070, 3094, 3095, 3111, 3113, 3686
Zero-point energy: 5.288 eV
Entropy at 298.15 K (vibrations below 60 cm^-1 counted as 60): 386.6 J/(mol K)
Rotational constants (GHz): 2.332, 0.701, 0.602